Bonds broken and formed, computed (isolated molecules, 298.15 K, bond dissociation enthalpies in kcal/mol, machine-learned potential, ±0.5 kcal/mol):

OC(O)(Cc1cccs1)c1ccncc1 + CCl (chloromethane) -> C (methane) + OC(O)(Cc1ccc(Cl)s1)c1ccncc1; broken H-C in OC(O)(Cc1cccs1)c1ccncc1 117.1, C-Cl in CCl (chloromethane) 83.6; formed H-C in C (methane) 104.7, C-Cl in OC(O)(Cc1ccc(Cl)s1)c1ccncc1 97.7; ΔH 200.7 - 202.4 = -1.7 kcal/mol

NCc1cccc2ccc(N)cc12 + F (hydrogen fluoride) -> NCF + Nc1ccc2ccccc2c1; broken C-C in NCc1cccc2ccc(N)cc12 95.3, F-H in F (hydrogen fluoride) 136.3; formed C-F in NCF 113.6, C-H in Nc1ccc2ccccc2c1 112.9; ΔH 231.6 - 226.5 = 5.1 kcal/mol

[O-][O+]=Cc1ccc(Cl)cc1 + ClCl (chlorine) -> [O-][O+]=Cc1ccc(Cl)c(Cl)c1 + Cl (hydrogen chloride); broken C-H in [O-][O+]=Cc1ccc(Cl)cc1 115.0, Cl-Cl in ClCl (chlorine) 57.8; formed C-Cl in [O-][O+]=Cc1ccc(Cl)c(Cl)c1 94.8, H-Cl in Cl (hydrogen chloride) 103.0; ΔH 172.8 - 197.8 = -25.0 kcal/mol

O=Cc1cc2cccc(C(F)(F)F)c2[nH]1 + OO (hydrogen peroxide) -> O=CO (formic acid) + Oc1cc2cccc(C(F)(F)F)c2[nH]1; broken C-C in O=Cc1cc2cccc(C(F)(F)F)c2[nH]1 107.4, O-O in OO (hydrogen peroxide) 50.1; formed C-O in O=CO (formic acid) 109.2, C-O in Oc1cc2cccc(C(F)(F)F)c2[nH]1 117.1; ΔH 157.5 - 226.3 = -68.8 kcal/mol

CCCc1ccccc1 + C (methane) -> CCCc1ccccc1C + [H][H] (hydrogen); broken C-H in CCCc1ccccc1 112.4, C-H in C (methane) 104.7; formed C-C in CCCc1ccccc1C 102.6, H-H in [H][H] (hydrogen) 104.1; ΔH 217.1 - 206.7 = 10.4 kcal/mol

CSCC(=O)CC(O)[N+](=O)[O-] + Cl (hydrogen chloride) -> O=C(CCl)CC(O)[N+](=O)[O-] + CS (methanethiol); broken C-S in CSCC(=O)CC(O)[N+](=O)[O-] 68.7, Cl-H in Cl (hydrogen chloride) 103.0; formed C-Cl in O=C(CCl)CC(O)[N+](=O)[O-] 75.3, S-H in CS (methanethiol) 86.1; ΔH 171.7 - 161.4 = 10.3 kcal/mol

O=C=NCC(F)F + Cl (hydrogen chloride) -> O=C=NCC(F)Cl + F (hydrogen fluoride); broken C-F in O=C=NCC(F)F 120.8, Cl-H in Cl (hydrogen chloride) 103.0; formed C-Cl in O=C=NCC(F)Cl 85.7, F-H in F (hydrogen fluoride) 136.3; ΔH 223.8 - 222.0 = 1.8 kcal/mol